Reaction enthalpies from bond strengths, calculated (isolated molecules, 298.15 K, bond dissociation enthalpies in kJ/mol, machine-learned potential, ±2 kJ/mol):

NC(=O)CC(O)CC(=O)O + hydrogen ([H][H]) -> O=CCC(O)CC(=O)O + ammonia (N): ΔH 33 kJ/mol
  broken: C-N in NC(=O)CC(O)CC(=O)O 422, H-H in hydrogen ([H][H]) 435
  formed: C-H in O=CCC(O)CC(=O)O 375, N-H in ammonia (N) 449